**Conformers of O=C=C(CF)CC1CC1, calculated (gas phase, atoms numbered as in the SMILES, hydrogens last, ±0.004 eV)**

{"conformer": "1", "shape": "C2-C3-C4-F5 -111°; C2-C3-C6-C7 -124°; C3-C6-C7-C8 -156°", "relative_energy_ev": 0.000}
{"conformer": "2", "shape": "C2-C3-C4-F5 -107°; C2-C3-C6-C7 7°; C3-C6-C7-C8 -149°", "relative_energy_ev": 0.004}
{"conformer": "3", "shape": "C2-C3-C4-F5 108°; C2-C3-C6-C7 114°; C3-C6-C7-C8 -151°", "relative_energy_ev": 0.031}
{"conformer": "4", "shape": "C2-C3-C4-F5 110°; C2-C3-C6-C7 119°; C3-C6-C7-C8 -152°", "relative_energy_ev": 0.031}
{"conformer": "5", "shape": "C2-C3-C4-F5 103°; C2-C3-C6-C7 92°; C3-C6-C7-C8 24°", "relative_energy_ev": 0.058}